## Conformers, computed (gas phase, atoms numbered as in the SMILES, hydrogens last, from a machine-learned potential, ±0.4 kJ/mol)

### C=Cc1nnc([C@H](O)[C@H]2CCCC[C@H]2C)o1

conformer	shape	energy above the lowest (kJ/mol)
1	C1-C2-C3-N4 179°; N5-C6-C7-O8 35°; C6-C7-O8-H21 -36°; C6-C7-C9-C10 -180°; C7 on C9 equatorial; C15 on C14 axial	0.0
2	C1-C2-C3-N4 178°; N5-C6-C7-O8 3°; C6-C7-O8-H21 -2°; C6-C7-C9-C10 70°; C7 on C9 equatorial; C15 on C14 axial; hydrogen bond O8-H···N5 2.12 Å	0.8
3	C1-C2-C3-N4 -180°; N5-C6-C7-O8 -3°; C6-C7-O8-H21 9°; C6-C7-C9-C10 -69°; C7 on C9 equatorial; C15 on C14 axial; hydrogen bond O8-H···N5 2.12 Å	2.9
4	C1-C2-C3-N4 0°; N5-C6-C7-O8 -116°; C6-C7-O8-H21 66°; C6-C7-C9-C10 -177°; C7 on C9 equatorial; C15 on C14 axial	3.3

### C=Cc1nnc([C@H](O)[C@H]2CCCC[C@@H]2C)o1

conformer	shape	energy above the lowest (kJ/mol)
1	C1-C2-C3-N4 -1°; N5-C6-C7-O8 0°; C6-C7-O8-H21 3°; C6-C7-C9-C10 55°; C7 on C9 equatorial; C15 on C14 equatorial; hydrogen bond O8-H···N5 2.15 Å	0.0
2	C1-C2-C3-N4 -179°; N5-C6-C7-O8 4°; C6-C7-O8-H21 4°; C6-C7-C9-C10 -84°; C7 on C9 equatorial; C15 on C14 equatorial; hydrogen bond O8-H···N5 2.15 Å	2.3
3	C1-C2-C3-N4 -180°; N5-C6-C7-O8 -98°; C6-C7-O8-H21 57°; C6-C7-C9-C10 166°; C7 on C9 equatorial; C15 on C14 equatorial	6.5
4	C1-C2-C3-N4 180°; N5-C6-C7-O8 -151°; C6-C7-O8-H21 179°; C6-C7-C9-C10 57°; C7 on C9 equatorial; C15 on C14 equatorial	9.2
5	C1-C2-C3-N4 -180°; N5-C6-C7-O8 -143°; C6-C7-O8-H21 -175°; C6-C7-C9-C10 -76°; C7 on C9 equatorial; C15 on C14 equatorial	11.2

### C=Cc1nnc([C@H](O)[C@@H]2CCCC[C@@H]2C)o1

conformer	shape	energy above the lowest (kJ/mol)
1	C1-C2-C3-N4 179°; N5-C6-C7-O8 -110°; C6-C7-O8-H21 62°; C6-C7-C9-C10 -58°; C7 on C9 equatorial; C15 on C14 axial	0.0
2	C1-C2-C3-N4 -180°; N5-C6-C7-O8 4°; C6-C7-O8-H21 2°; C6-C7-C9-C10 175°; C7 on C9 equatorial; C15 on C14 axial; hydrogen bond O8-H···N5 2.15 Å	2.1
3	C1-C2-C3-N4 1°; N5-C6-C7-O8 49°; C6-C7-O8-H21 -47°; C6-C7-C9-C10 -59°; C7 on C9 equatorial; C15 on C14 axial	5.9
4	C1-C2-C3-N4 1°; N5-C6-C7-O8 5°; C6-C7-O8-H21 1°; C6-C7-C9-C10 175°; C7 on C9 equatorial; C15 on C14 axial; hydrogen bond O8-H···N5 2.15 Å	6.8
5	C1-C2-C3-N4 180°; N5-C6-C7-O8 36°; C6-C7-O8-H21 -34°; C6-C7-C9-C10 -41°; C7 on C9 axial; C15 on C14 equatorial; hydrogen bond O8-H···N5 2.29 Å	7.9

### CO[C@H](O)C(=O)CC(C)C

conformer	shape	energy above the lowest (kJ/mol)
1	C1-O2-C3-O4 -64°; O2-C3-O4-H15 -102°; O2-C3-C5-O6 119°; C3-C5-C7-C8 -166°; C5-C7-C8-C9 68°; hydrogen bond O4-H···O6 2.02 Å	0.0
2	C1-O2-C3-O4 -64°; O2-C3-O4-H15 -99°; O2-C3-C5-O6 114°; C3-C5-C7-C8 170°; C5-C7-C8-C9 167°; hydrogen bond O4-H···O6 2.02 Å	0.0
3	C1-O2-C3-O4 -64°; O2-C3-O4-H15 -104°; O2-C3-C5-O6 121°; C3-C5-C7-C8 -54°; C5-C7-C8-C9 179°; hydrogen bond O4-H···O6 2.00 Å	1.4
4	C1-O2-C3-O4 56°; O2-C3-O4-H15 -116°; O2-C3-C5-O6 123°; C3-C5-C7-C8 -165°; C5-C7-C8-C9 67°; hydrogen bond O4-H···O6 1.99 Å	5.0
5	C1-O2-C3-O4 -63°; O2-C3-O4-H15 -102°; O2-C3-C5-O6 118°; C3-C5-C7-C8 -174°; C5-C7-C8-C9 -66°; hydrogen bond O4-H···O6 2.01 Å	5.8

### C=C[C@H](O/C=C\C(=C)C)C(C)C

conformer	shape	energy above the lowest (kJ/mol)
1	C1-C2-C3-O4 4°; C2-C3-O4-C5 79°; C3-O4-C5-C6 -173°; C5-C6-C7-C8 -179°; C2-C3-C10-C11 -171°	0.0
2	C1-C2-C3-O4 -129°; C2-C3-O4-C5 69°; C3-O4-C5-C6 -171°; C5-C6-C7-C8 -179°; C2-C3-C10-C11 58°	2.3
3	C1-C2-C3-O4 10°; C2-C3-O4-C5 76°; C3-O4-C5-C6 -176°; C5-C6-C7-C8 179°; C2-C3-C10-C11 -55°	2.4
4	C1-C2-C3-O4 -127°; C2-C3-O4-C5 71°; C3-O4-C5-C6 -179°; C5-C6-C7-C8 -180°; C2-C3-C10-C11 -175°	2.5
5	C1-C2-C3-O4 -127°; C2-C3-O4-C5 72°; C3-O4-C5-C6 -173°; C5-C6-C7-C8 -177°; C2-C3-C10-C11 61°	2.6

### C=C(/C=C/O)C(C)(C)C

conformer	shape	energy above the lowest (kJ/mol)
1	C1-C2-C3-C4 -43°; C3-C4-O5-H14 -4°; C1-C2-C6-C7 124°	0.0
2	C1-C2-C3-C4 42°; C3-C4-O5-H14 -172°; C1-C2-C6-C7 -4°	3.9
3	C1-C2-C3-C4 -180°; C3-C4-O5-H14 0°; C1-C2-C6-C7 119°	5.2
4	C1-C2-C3-C4 -180°; C3-C4-O5-H14 -180°; C1-C2-C6-C7 -119°	10.5